Bonds broken and formed (computed, isolated molecules, 298.15 K, bond dissociation enthalpies in kJ/mol, from a machine-learned potential, ±2 kJ/mol)

CSCNC(=O)CSC + C → CSC + CNC(=O)CSC: ΔH 25.4 kJ/mol
  broken: S-C in CSCNC(=O)CSC 282.9, C-H in C 438.0
  formed: S-C in CSC 304.5, C-H in CNC(=O)CSC 391.0